Reaction thermochemistry (computed, gas phase, 298.15 K, ±1.3 to 3 kJ/mol)

reaction: type, ΔH (kJ/mol)
- Cc1ccc(C=N)cc1 + [H][H] → Cc1ccc(CN)cc1: hydrogenation of the C=N bond, -80
- Cc1ccc(C=N)cc1 + C → C=N + Cc1ccc(C)cc1: exchange of groups with methane, 45
- Cc1ccc(C=N)cc1 + ClCl → N=Cc1ccc(CCl)cc1 + Cl: chlorination of a saturated carbon, -112
- Cc1ccc(C=N)cc1 + ClCl → Cc1ccc(C=N)cc1Cl + Cl: chlorination of the aromatic ring, -126
- Cc1ccc(C=N)cc1 + O[N+](=O)[O-] → Cc1ccc(C=N)c([N+](=O)[O-])c1 + O: nitration of the aromatic ring with nitric acid, -111
- Cc1ccc(C=N)cc1 + O[N+](=O)[O-] → Cc1ccc(C=N)cc1[N+](=O)[O-] + O: nitration of the aromatic ring with nitric acid, -119
- Cc1ccc(C=N)cc1 + ClCl → Cc1ccc(C=N)c(Cl)c1 + Cl: chlorination of the aromatic ring, -119
- N=CBr + Cl → N=CCl + Br: exchange of bromine for chlorine, 4
- N=CBr + [H][H] → NCBr: hydrogenation of the C=N bond, -109
- N=CC1CCC1 + [H][H] → NCC1CCC1: hydrogenation of the C=N bond, -93
- N=CC1CCC1 + ClCl → N=CC1(Cl)CCC1 + Cl: chlorination of a saturated carbon, -137
- N=CC1CCC1 + C → C=N + CC1CCC1: exchange of groups with methane, 35
- N=CC1CCC1 + [H][H] → CCC(C)C=N: opening of the four-membered ring with hydrogen, -148
- N=CC1CCC1 + [H][H] → CCCCC=N: opening of the four-membered ring with hydrogen, -142
- N=CC1CCC1 + ClCl → N=CC1CCC1Cl + Cl: chlorination of a saturated carbon, -130
- N=CCC(=O)O + ClCl → N=CC(Cl)C(=O)O + Cl: chlorination of a saturated carbon, -97
- N=CCC(=O)O + CO → COC(=O)CC=N + O: esterification with methanol, -18
- N=CCC(=O)O + [H][H] → NCCC(=O)O: hydrogenation of the C=N bond, -101
- N=CCC(=O)O + C → C=N + CCC(=O)O: exchange of groups with methane, 30
- N=CCC(=O)O + CN → CNC(=O)CC=N + O: condensation of the acid with methylamine, -27
- N=CCC(=O)O → CC=N + O=C=O: loss of carbon dioxide, -30
- N=CCC(=O)O + C → CC(=O)O + CC=N: exchange of groups with methane, 8